# Computed bond strengths (gas phase, 298.15 K, ±0.02 eV)

## CC(=O)OC1COC(F)C1

bond: radicals formed, bond dissociation enthalpy (eV)
C-C: [CH3] + O=[C]OC1COC(F)C1, 4.113
C-O: C[C]=O + [O]C1COC(F)C1, 4.366
C-O: CC([O])=O + FC1C[CH]CO1, 3.817
C-F: CC(=O)OC1C[CH]OC1 + [F], 5.081
C-H: [CH2]C(=O)OC1COC(F)C1 + [H], 4.274
C-H: CC(=O)O[C]1COC(F)C1 + [H], 4.309
C-H: CC(=O)OC1[CH]OC(F)C1 + [H], 4.152
C-H: CC(=O)OC1CO[C](F)C1 + [H], 4.364
C-H: CC(=O)OC1[CH]C(F)OC1 + [H], 4.386

## C#CCC=CC(=O)OCNC(C)=O

C-C: [C]#C + [CH2]C=CC(=O)OCNC(C)=O, 4.690
C-C: C#C[CH2] + [CH]=CC(=O)OCNC(C)=O, 3.977
C-C: [CH]=CCC#C + CC(=O)NCO[C]=O, 4.673
C-O: C#CCC=C[C]=O + CC(=O)NC[O], 4.369
C-O: C#CCC=CC([O])=O + [CH2]NC(C)=O, 3.765
C-N: C#CCC=CC(=O)O[CH2] + CC([NH])=O, 4.274
C-N: C#CCC=CC(=O)OC[NH] + C[C]=O, 4.258
C-C: C#CCC=CC(=O)OCN[C]=O + [CH3], 3.863
C-H: [C]#CCC=CC(=O)OCNC(C)=O + [H], 5.792
C-H: C#C[CH]C=CC(=O)OCNC(C)=O + [H], 3.373
C-H: C#CC[C]=CC(=O)OCNC(C)=O + [H], 4.826
C-H: C#CCC=[C]C(=O)OCNC(C)=O + [H], 4.949
C-H: C#CCC=CC(=O)O[CH]NC(C)=O + [H], 4.242
N-H: C#CCC=CC(=O)OC[N]C(C)=O + [H], 4.846
C-H: C#CCC=CC(=O)OCNC([CH2])=O + [H], 4.361

## COCc1cccnc1[SiH3]

C-O: [CH3] + [O]Cc1cccnc1[SiH3], 3.687
C-O: C[O] + [CH2]c1cccnc1[SiH3], 3.213
C-C: [CH2]OC + [SiH3]c1[c]cccn1, 4.301
C-Si: COCc1[c]nccc1 + [SiH3], 3.954
C-H: [CH2]OCc1cccnc1[SiH3] + [H], 4.210
C-H: CO[CH]c1cccnc1[SiH3] + [H], 3.646
C-H: COCc1[c]ccnc1[SiH3] + [H], 4.829
C-H: COCc1c[c]cnc1[SiH3] + [H], 4.891
C-H: COCc1cc[c]nc1[SiH3] + [H], 4.649
Si-H: COCc1cccnc1[SiH2] + [H], 3.925

## CC(C)(C)c1ccc(Cc2ccccc2)cc1

C-C: [CH3] + C[C](C)c1ccc(Cc2ccccc2)cc1, 3.290
C-C: C[C](C)C + [c]1ccc(Cc2ccccc2)cc1, 4.273
C-C: CC(C)(C)c1cc[c]cc1 + [CH2]c1ccccc1, 3.945
C-C: [CH2]c1ccc(C(C)(C)C)cc1 + [c]1ccccc1, 3.919
C-H: [CH2]C(C)(C)c1ccc(Cc2ccccc2)cc1 + [H], 4.437
C-H: CC(C)(C)c1[c]cc(Cc2ccccc2)cc1 + [H], 4.819
C-H: CC(C)(C)c1c[c]c(Cc2ccccc2)cc1 + [H], 4.868
C-H: CC(C)(C)c1ccc([CH]c2ccccc2)cc1 + [H], 3.590
C-H: CC(C)(C)c1ccc(Cc2[c]cccc2)cc1 + [H], 4.879
C-H: CC(C)(C)c1ccc(Cc2c[c]ccc2)cc1 + [H], 4.874
C-H: CC(C)(C)c1ccc(Cc2cc[c]cc2)cc1 + [H], 4.893